Calculated vibrations of CC[C@@H]1CC[C@@H]1C#N, C7H11N (isolated molecules, harmonic)

Harmonic vibrations (cm^-1): 80, 117, 148, 199, 216, 255, 387, 405, 504, 595, 649, 753, 800, 816, 906, 938, 950, 981, 1011, 1028, 1081, 1118, 1139, 1179, 1213, 1242, 1259, 1273, 1275, 1314, 1339, 1357, 1408, 1420, 1488, 1495, 1507, 1509, 1512, 2284, 3033, 3036, 3047, 3066, 3075, 3083, 3106, 3109, 3121, 3130, 3150
Zero-point energy: 4.532 eV
Entropy at 298.15 K (vibrations below 60 cm^-1 counted as 60): 373.0 J/(mol K)
Rotational constants (GHz): 2.481, 1.966, 1.314